# Reaction energies (calculated, gas phase, 298.15 K, from a machine-learned potential, ±0.03 eV)

reaction	type	heat of reaction (eV)	ΔG (eV)
CP(C)Nc1ncco1 + nitric acid (O[N+](=O)[O-]) ⇌ CP(C)Nc1nc([N+](=O)[O-])co1 + water (O)	nitration of the aromatic ring with nitric acid	-1.141	-1.083